## Computed deprotonation enthalpies of CC(=CCO)c1ccco1 (gas phase, 298.15 K, machine-learned potential, ±2 kJ/mol)

| ion formed | atom | deprotonation enthalpy (kJ/mol) |
| --- | --- | --- |
| CC(=CC[O-])c1ccco1 | O | 1559.8 |